Calculated conformers of CS[C@H]1OCC[C@@]2(NC(C)=O)OCO[C@@H]12 (isolated molecules, atoms numbered as in the SMILES, hydrogens last, machine-learned potential, ±0.1 kcal/mol)

{"conformer": "1", "shape": "C1-S2-C3-O4 71°; C6-C7-N8-C9 -67°; C7-N8-C9-C10 -177°", "delta_e_kcal_per_mol": 0.00}
{"conformer": "2", "shape": "C1-S2-C3-O4 55°; C6-C7-N8-C9 -66°; C7-N8-C9-C10 175°", "delta_e_kcal_per_mol": 0.15}
{"conformer": "3", "shape": "C1-S2-C3-O4 -54°; C6-C7-N8-C9 -68°; C7-N8-C9-C10 178°", "delta_e_kcal_per_mol": 0.51}
{"conformer": "4", "shape": "C1-S2-C3-O4 69°; C6-C7-N8-C9 -68°; C7-N8-C9-C10 176°", "delta_e_kcal_per_mol": 0.94}
{"conformer": "5", "shape": "C1-S2-C3-O4 -57°; C6-C7-N8-C9 177°; C7-N8-C9-C10 -173°", "delta_e_kcal_per_mol": 1.10}